Geometry, computed (gas phase, Å, at the energy minimum)

18
C8H9Br
H -1.618 -1.197 0.198
Br -2.881 0.865 -0.226
C 0.648 -1.255 -1.216
H 0.240 -2.260 -1.362
H 1.435 -0.481 2.088
H -0.054 0.776 -1.506
H -1.123 -0.455 -2.174
H -0.955 0.138 2.048
H 1.378 -1.107 -2.013
C 0.879 -0.506 1.160
C 1.337 -1.196 0.115
H 2.258 -1.755 0.223
C -0.470 -0.219 -1.336
H 0.461 3.926 0.917
C -1.259 -0.199 -0.044
C -0.403 0.301 1.120
C 0.213 2.895 0.970
C -0.086 1.730 1.034
SMILES: C#C[C@@H]1C=CCC[C@@H]1Br

30
C12H18
C 2.383 -0.773 1.703
H 1.197 1.877 -0.127
H -1.168 2.229 -0.237
H -0.180 -2.162 0.245
C 1.084 1.008 0.520
H 2.840 1.305 1.748
H 0.466 1.791 -2.153
C -0.760 0.291 -1.145
C 0.094 -1.261 0.799
C 0.405 -0.143 -0.219
H -2.119 -1.370 -0.750
C -1.697 1.311 -0.495
C -1.012 -0.978 1.722
C -1.575 -0.926 -1.584
C -0.153 0.927 -2.398
H -0.943 1.266 -3.069
H 0.454 1.311 1.360
H 3.239 -1.088 2.287
H 1.156 -0.594 -0.880
H -0.932 -1.691 -2.026
H -2.488 1.574 -1.199
C 1.330 -1.585 1.613
H 3.168 0.532 0.216
C 2.449 0.571 1.040
H 0.466 0.209 -2.938
H -2.669 -0.605 3.225
H -2.306 -0.630 -2.338
H -2.160 0.918 0.407
H 1.322 -2.527 2.146
C -1.890 -0.787 2.528
SMILES: C#C[C@@H]1C=CCC[C@@H]1C(C)(C)C

26
C11H14O
H -1.417 1.431 0.576
C -0.272 -0.820 2.288
C 0.453 0.445 0.234
H -0.422 0.292 4.044
H -0.394 -1.762 2.805
H -3.213 -1.997 -0.892
C 0.448 0.480 -1.285
H -0.924 2.350 2.760
H 0.794 2.106 2.563
O 2.144 -1.200 -1.341
H -0.067 2.536 0.348
C -2.316 -1.680 -0.422
H 0.960 0.056 -3.961
H 1.487 0.534 0.578
C 0.983 -0.874 -3.394
H -0.574 0.423 -1.669
C -0.362 1.594 0.815
C 1.281 -0.599 -1.944
H 1.725 -1.550 -3.807
H 0.851 1.438 -1.633
C -0.065 -0.896 0.793
H 0.694 -1.654 0.589
H -0.008 -1.323 -3.468
C -0.302 0.326 2.968
C -0.184 1.676 2.325
C -1.301 -1.332 0.131
SMILES: C#C[C@@H]1C=CCC[C@@H]1CC(C)=O